Proton affinities (computed, gas phase, 298.15 K, ±0.5 kcal/mol):

COP(=O)(CC(N)=O)OC:

ion formed,atom,proton affinity (kcal/mol)
COP(=[OH+])(CC(N)=O)OC,O,219.7
COP(=O)(CC(N)=[OH+])OC,O,219.4

CC(C)(C)CC(=O)C=CCC=O:

ion formed,atom,proton affinity (kcal/mol)
CC(C)(C)CC(=[OH+])C=CCC=O,O,208.0
CC(C)(C)CC(=O)C=CCC=[OH+],O,189.9

C#CCC(=O)F:

ion formed,atom,proton affinity (kcal/mol)
C#CCC(=[OH+])F,O,174.6

CN(C)CC(=O)CC(O)c1ccc(Cl)cc1:

ion formed,atom,proton affinity (kcal/mol)
C[NH+](C)CC(=O)CC(O)c1ccc(Cl)cc1,N,232.4